Computed bonds broken and formed (isolated molecules, 298.15 K, bond dissociation enthalpies in kJ/mol, ±2 kJ/mol)

CC(=O)OCC=Cc1cccc(F)c1 + [H][H] → CC=O + OCC=Cc1cccc(F)c1; broken C-O in CC(=O)OCC=Cc1cccc(F)c1 417.3, H-H in [H][H] 435.4; formed C-H in CC=O 372.9, O-H in OCC=Cc1cccc(F)c1 440.2; ΔH 852.7 - 813.1 = 39.6 kJ/mol

CCc1cnco1 + CCl → Cc1cnco1 + CCCl; broken C-C in CCc1cnco1 474.8, C-Cl in CCl 349.7; formed C-C in Cc1cnco1 480.2, C-Cl in CCCl 354.2; ΔH 824.5 - 834.4 = -9.9 kJ/mol